Isomers, computed (gas phase, 298.15 K):

C9H15OP (±2 kJ/mol):

isomer: enthalpy above the lowest of these (kJ/mol)
CP(C)/C=C/C=C/C=C/CO: 77.9
C=C(C)[C@H](C=O)/C=C\P(C)C: 61.1
CC(C)(C)C[P@H]c1ccco1: 0.0
CP(C)C(=C=O)CC1CCC1: 67.9
CC(C)(C)[P@H]Cc1ccco1: 2.5
C=C/C=C(\CC)C(=O)P(C)C: 26.7
CP(C)CC(=O)/C=C/C1CC1: 53.7
CC#C[C@H](CC=O)CP(C)C: 105.2
CP(C)/C=C/C(=O)CC1CC1: 70.2
C=CC/C=C/[C@H](C=O)P(C)C: 66.9
CO/C=C/C=C/C=C/P(C)C: 101.2

C8H11ClO3 (±0.9 kJ/mol):

CC(=O)CCC(=O)/C=C(/O)CCl: 31.3
CC(=O)CCC(=O)/C=C(\O)CCl: 0.0

C4H7NO4 (±0.8 kJ/mol):

O=[N+]([O-])OC/C=C\CO: 1.0
O=[N+]([O-])OC/C=C/CO: 0.0